**Tautomers (computed, isolated molecules, 298.15 K, ±0.3 to 0.7 kcal/mol)**

tautomer A: tautomer B; ΔH (A to B) (kcal/mol); ΔG (A to B) (kcal/mol)
[O-][N+](O)=C1CN(Cc2ccccc2)CCO1: O=[N+]([O-])C1CN(Cc2ccccc2)CCO1; -15.9; -15.3
COC(O)=CC(N)CO: COC(=O)CC(N)CO; -22.7; -23.5
C=CC(=CO)CO: C=CC(C=O)CO; -2.6; -3.0
CC(=O)C(O)=CC(=O)O: CC(=O)C(=O)CC(=O)O; 2.8; 1.5
C=C(O)C(O)=CC(=O)O: CC(=O)C(=O)CC(=O)O; -6.2; -8.0
C=C(O)C(=O)CC(=O)O: CC(=O)C(=O)CC(=O)O; -6.2; -7.2
C=C(O)C(=O)C=C(O)O: CC(=O)C(=O)CC(=O)O; -10.2; -12.4